Distorted molecules, computed positions (Å), displacements from the relaxed shape (Å), forces (meV/Å, ±9) and work on the way back, half of force times distance (meV). Atoms in the order of the SMILES, hydrogens last

CC#C[C@](O)(CCCO)OC

atom	x (Å)	y (Å)	z (Å)	dx (Å)	dy (Å)	dz (Å)	Fx (meV/Å)	Fy (meV/Å)	Fz (meV/Å)	work (meV)
C1	4.271	0.280	-0.067	0.009	-0.052	-0.015	-1461	4476	-967	116
C2	2.788	0.186	-0.081	-0.026	0.028	0.023	2820	-318	-232	44
C3	1.623	-0.027	-0.172	0.005	-0.048	-0.006	-2608	199	-157	11
C4	0.116	-0.181	-0.211	-0.033	-0.037	-0.032	1964	1982	156	72
O5	-0.271	0.380	-1.454	0.032	-0.023	-0.070	-2118	-284	757	57
C6	-0.458	0.493	1.034	-0.016	-0.047	-0.025	-291	3908	58	90
C7	-1.954	0.338	1.348	-0.016	0.003	0.044	328	-2367	-4799	112
C8	-2.898	1.167	0.492	-0.016	-0.043	-0.015	1926	2880	-569	73
O9	-2.953	0.749	-0.860	0.009	0.027	-0.023	-42	-1175	-560	10
O10	-0.185	-1.476	-0.032	0.023	0.029	0.029	-1080	-2917	-1159	72
C11	0.254	-2.360	-1.092	-0.045	-0.028	0.003	3555	1564	1326	100
H12	4.688	-0.402	0.554	-0.029	0.009	-0.046	1131	-2090	2009	72
H13	4.484	1.375	0.415	-0.032	0.055	0.088	14	-2537	-1495	136
H14	4.723	0.130	-1.077	0.025	-0.096	-0.032	-476	574	757	46
H15	-1.287	0.461	-1.419	-0.015	0.011	-0.083	1839	-115	-48	12
H16	0.074	0.217	1.916	-0.031	0.072	0.002	606	-813	360	38
H17	-0.208	1.663	1.012	-0.003	0.060	0.027	-522	-2278	-382	73
H18	-2.121	0.547	2.324	0.007	-0.009	-0.032	-584	574	3018	53
H19	-2.209	-0.750	1.111	-0.006	-0.039	-0.037	154	1213	717	37
H20	-2.510	2.249	0.399	0.023	0.003	-0.110	-442	-1274	803	51
H21	-3.856	1.220	0.925	0.021	0.042	-0.031	-1313	-198	468	25
H22	-3.492	1.332	-1.405	-0.002	0.000	-0.049	104	1	456	11
H23	-0.064	-3.322	-0.857	0.016	0.009	0.039	-804	-1444	424	5
H24	-0.045	-2.043	-2.059	0.001	-0.049	0.012	-462	385	-705	14
H25	1.439	-2.378	-1.057	0.049	-0.032	0.026	-2237	56	-235	59

Sum of the work: 1387 meV. Energy above the relaxed shape: 1416 meV

CO[C@H](Cl)Cc1cccs1

atom	x (Å)	y (Å)	z (Å)	dx (Å)	dy (Å)	dz (Å)	Fx (meV/Å)	Fy (meV/Å)	Fz (meV/Å)	work (meV)
C1	-0.308	-1.931	-2.109	0.027	0.090	-0.067	1639	-5157	543	228
O2	0.406	-0.940	-1.357	0.152	-0.114	0.196	-4020	2036	-3500	765
C3	-0.619	0.203	-1.561	-0.004	-0.028	-0.086	-1012	-1545	3419	123
Cl4	-1.172	0.715	-3.231	-0.138	-0.143	-0.093	894	-510	999	72
C5	0.018	1.331	-0.783	-0.022	-0.020	-0.094	-1151	-1396	1582	48
C6	-0.003	1.008	0.765	-0.191	0.014	0.008	5919	-1847	-4131	595
C7	1.190	0.283	1.348	-0.002	-0.008	-0.017	-1311	651	-6290	-52
C8	0.887	0.171	2.619	-0.087	0.067	-0.138	4754	-2696	7080	786
C9	-0.129	0.893	3.146	0.066	0.226	-0.037	-777	-83	-865	19
S10	-1.019	1.596	1.868	0.009	0.170	-0.027	-1320	542	1633	-18
H11	0.377	-2.874	-2.133	-0.051	-0.086	-0.149	-767	1577	110	56
H12	-0.596	-1.866	-3.181	0.063	0.029	-0.106	421	1241	796	11
H13	-1.178	-2.360	-1.556	0.012	-0.054	-0.132	292	908	-195	10
H14	-1.600	-0.183	-0.981	-0.022	-0.119	0.073	2047	777	-1694	131
H15	-0.510	2.221	-0.915	0.049	-0.031	-0.110	-727	1487	-566	10
H16	0.964	1.353	-1.262	-0.052	-0.186	-0.128	1327	633	398	119
H17	2.079	-0.202	0.708	0.030	-0.120	-0.117	-2453	1329	1654	213
H18	1.758	-0.435	3.466	0.105	-0.017	0.053	-2985	1791	-2622	241
H19	-0.554	0.655	4.059	0.048	-0.030	-0.120	-771	262	1647	121

Sum of the work: 3477 meV. Energy above the relaxed shape: 3847 meV

C1=C[C@H]2[C@@H](C=C1)[C@@H]2[C@H]1CO1

atom	x (Å)	y (Å)	z (Å)	dx (Å)	dy (Å)	dz (Å)	Fx (meV/Å)	Fy (meV/Å)	Fz (meV/Å)	work (meV)
C1	-1.537	1.935	-0.178	0.118	0.006	0.018	-6697	8053	-5093	417
C2	-1.026	1.498	0.836	-0.028	0.120	-0.005	7013	-5924	10342	479
C3	-0.244	0.024	0.663	0.119	-0.034	-0.078	-10222	7250	8740	1072
C4	-0.627	-0.770	-0.465	0.036	-0.017	0.083	-9485	-4967	-5540	358
C5	-1.595	-0.106	-1.520	-0.043	0.010	0.006	736	-1275	506	21
C6	-1.907	1.195	-1.321	0.031	0.026	0.080	-881	-2094	-4813	233
C7	0.581	-0.316	-0.209	-0.117	-0.144	0.081	13172	4486	-9175	1465
C8	1.717	-1.116	-0.051	-0.097	-0.009	-0.066	3595	-2742	4582	313
C9	2.647	-0.981	1.455	0.122	0.092	0.163	-9368	-1357	-6387	1154
O10	1.435	-2.101	1.007	-0.120	-0.010	-0.011	3459	1799	-570	213
H11	-2.145	2.995	-0.072	-0.060	0.079	0.025	1607	-2439	-403	150
H12	-0.921	1.881	2.187	0.022	-0.015	0.398	-544	-730	-4785	953
H13	-0.195	-0.352	1.571	0.060	0.167	-0.079	-6	-2242	4075	348
H14	-0.790	-1.870	-0.529	-0.058	-0.045	-0.099	216	836	1052	77
H15	-2.106	-0.691	-2.435	-0.193	0.025	-0.085	1588	1193	2399	240
H16	-2.477	1.472	-2.301	0.092	-0.144	-0.145	713	957	2491	217
H17	0.832	0.585	-0.782	-0.134	-0.099	0.114	447	-240	-772	62
H18	2.238	-1.405	-0.991	-0.106	0.095	-0.144	-173	-265	1059	80
H19	2.116	-0.332	2.015	-0.102	0.014	-0.019	-841	1910	2125	-36
H20	3.558	-1.269	1.441	0.012	0.155	0.087	5672	-2209	169	130

Sum of the work: 7948 meV. Energy above the relaxed shape: 8289 meV

CC(=O)C[C@H]1CC[C@@H]1C#N

atom	x (Å)	y (Å)	z (Å)	dx (Å)	dy (Å)	dz (Å)	Fx (meV/Å)	Fy (meV/Å)	Fz (meV/Å)	work (meV)
C1	-1.203	3.124	0.730	-0.041	0.054	-0.021	1814	-2708	1179	123
C2	-0.201	1.990	0.613	-0.042	0.024	0.066	-484	1164	-2003	42
O3	0.973	2.109	0.821	-0.028	0.028	-0.058	1216	394	1070	43
C4	-0.674	0.803	-0.086	-0.002	0.105	0.016	83	-4942	538	255
C5	0.422	-0.364	-0.263	0.018	-0.021	0.021	-992	1921	829	20
C6	1.037	-1.052	0.995	0.047	0.019	0.052	-3545	-2260	-3137	186
C7	1.056	-2.388	0.021	-0.003	-0.029	-0.074	-389	1128	3863	159
C8	0.016	-1.737	-0.817	0.029	-0.004	0.016	-1187	459	-1013	26
C9	0.068	-1.983	-2.266	-0.005	-0.026	0.000	1330	-544	-6455	-4
N10	0.254	-2.142	-3.477	0.087	-0.032	-0.067	-1174	839	6735	290
H11	-0.709	3.877	1.198	-0.015	-0.029	-0.062	1182	2433	1324	85
H12	-1.567	3.413	-0.175	-0.017	0.015	0.040	-1066	600	-2576	38
H13	-1.938	2.736	1.348	0.072	0.029	0.016	-1921	-349	1096	65
H14	-1.476	0.255	0.449	0.012	-0.053	-0.065	40	647	253	25
H15	-1.133	0.944	-1.032	-0.008	-0.021	0.031	-229	867	-1007	24
H16	1.187	0.041	-0.879	-0.029	-0.013	0.012	932	245	-397	17
H17	0.319	-1.190	1.794	0.073	-0.032	0.059	-387	-42	29	13
H18	1.875	-0.680	1.391	-0.037	-0.004	0.034	3321	1293	1096	45
H19	2.011	-2.446	-0.367	0.001	-0.001	0.058	1677	-282	-1256	35
H20	0.814	-3.256	0.610	0.003	0.051	0.047	-185	-594	-347	24
H21	-0.998	-1.957	-0.487	0.017	0.036	0.001	-35	-270	179	5

Sum of the work: 1518 meV. Energy above the relaxed shape: 1540 meV